Bond lengths and angles, calculated (gas phase, atoms numbered as in the SMILES, hydrogens last):

CSC=C=CC1CC1:

bond: length (Å)
- C1-S2: 1.794
- S2-C3: 1.758
- C3=C4: 1.308
- C4=C5: 1.311
- C5-C6: 1.478
- C6-C7: 1.509
- C7-C8: 1.498
- C8-C6: 1.508

angle: value (degrees)
- C1-S2-C3: 100.1
- S2-C3-C4: 125.8
- C3-C4-C5: 178.6
- C4-C5-C6: 124.5
- C5-C6-C7: 118.5
- C5-C6-C8: 118.7
- C7-C6-C8: 59.6
- C6-C7-C8: 60.2
- C7-C8-C6: 60.3

CN[C@H]1CCN[C@@H](NC(C)=O)C1:

bond: length (Å)
- C1-N2: 1.455
- N2-C3: 1.456
- C3-C4: 1.523
- C4-C5: 1.519
- C5-N6: 1.463
- N6-C7: 1.455
- C7-N8: 1.446
- N8-C9: 1.360
- C9-C10: 1.509
- C9=O11: 1.219
- C7-C12: 1.522
- C12-C3: 1.520

angle: value (degrees)
- C1-N2-C3: 113.5
- N2-C3-C4: 111.4
- N2-C3-C12: 109.4
- C4-C3-C12: 109.0
- C3-C4-C5: 110.1
- C4-C5-N6: 110.2
- C5-N6-C7: 111.7
- N6-C7-N8: 106.9
- N6-C7-C12: 109.5
- N8-C7-C12: 112.0
- C7-N8-C9: 122.0
- N8-C9-C10: 115.6
- N8-C9-O11: 122.5
- C10-C9-O11: 122.0